Geometry and vibrations, calculated (isolated molecules, Å, at the energy minimum)

**NS(=O)(=O)c1nsnc1/C=N\c1nnco1, C5H4N6O3S2**

Harmonic vibrations (cm^-1): 34, 61, 68, 93, 122, 133, 168, 185, 270, 283, 329, 356, 375, 431, 484, 506, 523, 560, 580, 611, 646, 652, 706, 724, 760, 769, 836, 850, 855, 890, 919, 944, 967, 1005, 1033, 1114, 1140, 1143, 1214, 1249, 1316, 1355, 1380, 1413, 1438, 1494, 1553, 1581, 1612, 1713, 3170, 3303, 3414, 3610
Zero-point energy: 75.7 kcal/mol
Entropy at 298.15 K (vibrations below 60 cm^-1 counted as 60): 489.0 J/(mol K)
Rotational constants (GHz): 0.645, 0.393, 0.317

20
NS(=O)(=O)c1nsnc1/C=N\c1nnco1
C -1.310 -0.097 -3.240
H 3.044 0.897 0.072
N -1.792 1.237 1.312
C -1.300 -1.117 0.981
O 2.780 0.180 2.541
N -1.503 -1.587 -0.186
N -0.038 -0.206 -1.525
C 0.428 0.752 1.584
N -0.152 0.281 -2.833
O -2.000 -0.815 -2.322
N 0.493 2.049 1.807
H 1.886 -0.118 -0.661
S 1.880 -0.268 1.541
H -1.775 0.091 -4.190
C -1.147 -0.830 -1.279
H -1.493 -1.775 1.820
O 1.347 -1.590 1.519
S -1.017 2.622 1.669
C -0.880 0.278 1.289
N 2.550 0.017 0.101

**OC[C@@H]1CN1c1ccc(C(F)(F)F)cc1, C10H10F3NO**

Harmonic vibrations (cm^-1): 5, 46, 54, 86, 110, 168, 189, 222, 272, 298, 348, 401, 415, 435, 466, 490, 526, 579, 586, 609, 628, 647, 728, 755, 796, 810, 842, 861, 912, 971, 976, 986, 998, 1032, 1054, 1091, 1101, 1127, 1138, 1139, 1159, 1174, 1195, 1203, 1215, 1254, 1321, 1338, 1339, 1358, 1370, 1430, 1446, 1457, 1510, 1519, 1561, 1630, 1665, 3004, 3096, 3126, 3139, 3190, 3194, 3211, 3212, 3230, 3764
Zero-point energy: 118.9 kcal/mol
Entropy at 298.15 K (vibrations below 60 cm^-1 counted as 60): 482.4 J/(mol K)
Rotational constants (GHz): 1.945, 0.235, 0.224

25
OC[C@@H]1CN1c1ccc(C(F)(F)F)cc1
F 3.317 2.246 2.773
H 0.819 0.143 3.054
H 1.752 2.974 -0.016
H 0.725 1.484 -1.702
H -0.198 -2.913 -2.212
C 1.351 1.651 1.623
H -1.644 0.626 -2.067
C -1.333 -0.404 -2.186
H -0.205 -1.348 1.367
C 0.801 0.434 2.014
F 1.936 3.825 2.303
O -1.066 -3.281 -2.413
C -1.927 -2.821 -1.398
H -1.220 -0.762 -3.198
C 0.189 -0.023 -0.274
H -2.948 -2.992 -1.739
C 0.746 1.196 -0.660
F 1.463 2.399 3.850
H -2.283 -0.947 -0.284
C 2.012 2.531 2.637
C -1.717 -1.356 -1.115
C 1.326 2.028 0.286
H -1.781 -3.387 -0.472
C 0.222 -0.400 1.069
N -0.337 -0.903 -1.238